**Enthalpies of isomers (calculated, gas phase, 298.15 K)**

**C7H8N2O4 (±0.6 kcal/mol)**

isomer,ΔH relative to the lowest isomer listed (kcal/mol)
COC(=O)Cc1[nH]ccc1[N+](=O)[O-],53.6
CC(=O)O/C=N\OC(=O)CCC#N,29.0
CC(=O)Nc1cc(OC(C)=O)no1,16.1
COC(=O)c1cc(C(=O)OC)[nH]n1,0.0

**C16H21NO3S (±0.9 kcal/mol)**

isomer,ΔH relative to the lowest isomer listed (kcal/mol)
CS(=O)(=O)[C@@H]1C[C@@H]2C[C@@H](C(=O)c3ccccc3)NCC[C@H]21,21.8
CC(=O)C1(CS(=O)(=O)Nc2ccc3c(c2)CCCC3)CC1,9.9
CO[C@@]1(C(=O)N[C@H]2Cc3ccccc3CS2)CCCOC1,0.0

**C8H12OS (±0.2 kcal/mol)**

isomer,ΔH relative to the lowest isomer listed (kcal/mol)
C=C(/C=C\SC)CC(C)=O,2.4
C=C(/C=C/SC)CC(C)=O,0.0

**C9H13N (±0.5 kcal/mol)**

isomer,ΔH relative to the lowest isomer listed (kcal/mol)
CC#CN1C[C@@H]1C1CCC1,66.2
CC#C[C@@H]1C[N@]1C1CCC1,62.4
CC#C[C@@H]1N[C@H]1C1CCC1,56.6
C#CCC(=C)/C=C/N(C)C,48.9
C#C[C@@H](C=C)C[C@@H](N)C=C,47.9
C=C(C#CC)/C=C/N(C)C,42.5
C=CCC[C@@H](C=C)CC#N,9.3
C=C[C@@H](C#N)C[C@@H](C)C=C,9.3
C=C(/C=C/CC#N)C(C)C,3.8
C=C(/C=C/C#N)C(C)(C)C,3.1
C=C(/C=C/C(C)C)CC#N,1.9
C=C(C#N)/C=C/C(C)(C)C,0.0

**C11H12N4O3S2 (±0.9 kcal/mol)**

isomer,ΔH relative to the lowest isomer listed (kcal/mol)
O=S(=O)(c1nncs1)[C@@H]1Cc2cncnc2C[C@H]1CO,28.1
CC(=O)c1snnc1CNc1ccccc1S(N)(=O)=O,18.1
CC(=O)NCc1cc(O)c(O)nc1CSc1csnn1,0.0

**C8H14F2O2 (±0.5 kcal/mol)**

isomer,ΔH relative to the lowest isomer listed (kcal/mol)
COC(CC1CC1)(OC)C(F)F,43.5
CC(C)(C)CC(=O)[C@@H](O)C(F)F,1.1
CC(C)CC(=O)C[C@@H](O)C(F)F,0.0

**C15H25N3 (±0.3 kcal/mol)**

isomer,ΔH relative to the lowest isomer listed (kcal/mol)
CC[C@@H]1[C@H](Cn2cc(C)nn2)CC[C@@H]2CCC[C@@H]21,5.6
CC[C@@H]1[C@@H](Cn2cc(C)nn2)CC[C@H]2CCC[C@@H]21,2.3
CC[C@@H]1[C@H](Cn2cc(C)nn2)CC[C@@H]2CCC[C@H]21,0.2
CC[C@@H]1[C@@H](Cn2cc(C)nn2)CC[C@@H]2CCC[C@@H]21,0.0

**C11H13N (±0.5 kcal/mol)**

isomer,ΔH relative to the lowest isomer listed (kcal/mol)
C#Cc1cccc(C(C)(C)C)n1,36.9
C=CCc1ncccc1C1CC1,36.1
C=C(C)[C@@H]1C[C@@H]1c1ccncc1,33.5
N/C=C\[C@@H]1C[C@H]1c1ccccc1,29.4
CC(C)(C)c1ccccc1C#N,1.4
CC(C)(C)c1ccc(C#N)cc1,0.0